## Calculated electron affinities of radicals (isolated molecules, 298.15 K, from a machine-learned potential, ±0.02 eV)

| radical | anion | electron affinity (eV) |
| --- | --- | --- |
| CC(=O)[N]c1cnccc1O | CC(=O)[N-]c1cnccc1O | 3.245 |
| CC(=O)Nc1cnccc1[O] | CC(=O)Nc1cnccc1[O-] | 3.075 |
| [CH2]C(=O)c1cocc1SC | [CH2-]C(=O)c1cocc1SC | 2.221 |
| CCS[CH]C(=O)OC | CCS[CH-]C(=O)OC | 1.777 |
| C=CC1CCC(SC)C(C[O])C1 | C=CC1CCC(SC)C(C[O-])C1 | 2.246 |
| COc1ccc([CH]C(=O)N(C)C)cc1 | COc1ccc([CH-]C(=O)N(C)C)cc1 | 1.716 |
| COC1=N[N]C(N(C)C)=C1 | COc1cc(N(C)C)[n-]n1 | 2.018 |